# Heats of reaction (calculated, isolated molecules, 298.15 K, ±0.02 to 0.05 eV)

reaction: type | reaction enthalpy (eV) | Gibbs energy of reaction (eV) | log10 K
N#CCC#Cc1ccc(N)cc1 + nitric acid (O[N+](=O)[O-]) → N#CCC#Cc1ccc(N)cc1[N+](=O)[O-] + water (O): nitration of the aromatic ring with nitric acid | -1.149 | -1.081 | 18.3
N#CCC#Cc1ccc(N)cc1 + methane (C) → CC#Cc1ccc(N)cc1 + acetonitrile (CC#N): exchange of groups with methane | -0.124 | -0.202 | 3.4
N#CCC#Cc1ccc(N)cc1 + chlorine (ClCl) → N#CC(Cl)C#Cc1ccc(N)cc1 + hydrogen chloride (Cl): chlorination of a saturated carbon | -0.922 | -0.892 | 15.1
N#CCC#Cc1ccc(N)cc1 + hydrogen ([H][H]) → N#CCC=Cc1ccc(N)cc1: hydrogenation of the C#C bond to C=C | -1.849 | -1.447 | 24.5
CS(=O)(=O)c1cc(Cc2ccccc2)nc(Cl)n1 + chlorine (ClCl) → CS(=O)(=O)c1nc(Cl)nc(Cc2ccccc2)c1Cl + hydrogen chloride (Cl): chlorination of the aromatic ring | -1.030 | -0.989 | 16.7
CS(=O)(=O)c1cc(Cc2ccccc2)nc(Cl)n1 + chlorine (ClCl) → O=S(=O)(CCl)c1cc(Cc2ccccc2)nc(Cl)n1 + hydrogen chloride (Cl): chlorination of a saturated carbon | -0.984 | -0.942 | 15.9
CS(=O)(=O)c1cc(Cc2ccccc2)nc(Cl)n1 + chlorine (ClCl) → CS(=O)(=O)c1cc(Cc2ccc(Cl)cc2)nc(Cl)n1 + hydrogen chloride (Cl): chlorination of the aromatic ring | -1.262 | -1.228 | 20.8
CS(=O)(=O)c1cc(Cc2ccccc2)nc(Cl)n1 + nitric acid (O[N+](=O)[O-]) → CS(=O)(=O)c1cc(Cc2ccc([N+](=O)[O-])cc2)nc(Cl)n1 + water (O): nitration of the aromatic ring with nitric acid | -1.295 | -1.220 | 20.6
O=C(O)C1NC1NO + methane (C) → CC1NC1NO + formic acid (O=CO): exchange of groups with methane | 0.426 | 0.335 | -5.7
O=C(O)C1NC1NO + methylamine (CN) → CNC(=O)C1NC1NO + water (O): condensation of the acid with methylamine | -0.316 | -0.260 | 4.4
O=C(O)C1NC1NO → ONC1CN1 + carbon dioxide (O=C=O): loss of carbon dioxide | -0.128 | -0.590 | 10.0
O=C(O)C1NC1NO + chlorine (ClCl) → O=C(O)C1(Cl)NC1NO + hydrogen chloride (Cl): chlorination of a saturated carbon | -1.094 | -1.056 | 17.9
C=CC(OC(C)=N)C(N)=O + chlorine (ClCl) → C=CC(OC(=N)CCl)C(N)=O + hydrogen chloride (Cl): chlorination of a saturated carbon | -1.116 | -1.083 | 18.3
C=CC(OC(C)=N)C(N)=O + bromine (BrBr) → CC(=N)OC(C(N)=O)C(Br)CBr: addition of bromine to the C=C bond | -1.290 | -0.760 | 12.8
C=CC(OC(C)=N)C(N)=O + hydrogen ([H][H]) → C=CC(OC(C)N)C(N)=O: hydrogenation of the C=N bond | -0.622 | -0.248 | 4.2
C=CC(OC(C)=N)C(N)=O + chlorine (ClCl) → C=CC(Cl)(OC(C)=N)C(N)=O + hydrogen chloride (Cl): chlorination of a saturated carbon | -1.157 | -1.104 | 18.7
NCc1cccc2cc(C=O)[nH]c12 + methanol (CO) → COC(O)c1cc2cccc(CN)c2[nH]1: addition of methanol to the carbonyl group | -0.294 | 0.252 | -4.3
NCc1cccc2cc(C=O)[nH]c12 + methane (C) → formaldehyde (C=O) + Cc1cc2cccc(CN)c2[nH]1: exchange of groups with methane | 0.605 | 0.534 | -9.0
NCc1cccc2cc(C=O)[nH]c12 + hydroxylamine (NO) → NCc1cccc2cc(C=NO)[nH]c12 + water (O): oxime formation | -0.521 | -0.453 | 7.7
NCc1cccc2cc(C=O)[nH]c12 + nitric acid (O[N+](=O)[O-]) → NCc1c([N+](=O)[O-])ccc2cc(C=O)[nH]c12 + water (O): nitration of the aromatic ring with nitric acid | -1.216 | -1.146 | 19.4